## Reaction enthalpies from bond strengths, computed (gas phase, 298.15 K, bond dissociation enthalpies in kJ/mol, ±2 kJ/mol)

c1csc(-c2ccc(C3CO3)o2)c1 + CCl → C + ClC1(c2ccc(-c3cccs3)o2)CO1: ΔH -23 kJ/mol
  broken: H-C in c1csc(-c2ccc(C3CO3)o2)c1 396, C-Cl in CCl 350
  formed: H-C in C 438, C-Cl in ClC1(c2ccc(-c3cccs3)o2)CO1 331

Brc1ccc(C2CC2)s1 + [H][H] → Br + c1csc(C2CC2)c1: ΔH -71 kJ/mol
  broken: Br-C in Brc1ccc(C2CC2)s1 350, H-H in [H][H] 435
  formed: Br-H in Br 365, C-H in c1csc(C2CC2)c1 491